Calculated positions (Å), displacements from the relaxed shape (Å), forces (eV/Å, ±0.009) and work on the way back, half of force times distance (eV), a distorted molecule. Atoms in the order of the SMILES, hydrogens last

# NC(=O)CCCCC(=O)O

atom x y z dx dy dz Fx Fy Fz work
N1 -1.648 -1.737 1.081 0.101 -0.101 -0.241 -2.549 2.844 0.324 0.311
C2 -0.670 -0.736 1.232 -0.084 0.190 -0.028 6.665 -14.264 -0.846 1.623
O3 0.558 -1.309 1.153 0.057 0.164 -0.075 -4.597 3.273 0.811 -0.107
C4 -0.967 0.544 1.314 -0.212 -0.034 -0.010 7.607 6.110 2.771 0.924
C5 0.483 1.408 0.991 -0.027 0.054 0.009 -1.858 1.242 -1.612 -0.051
C6 0.911 1.657 -0.625 0.090 0.148 -0.119 -9.857 -9.491 2.243 1.279
C7 1.416 0.183 -1.181 0.123 -0.069 0.046 -7.475 7.130 -7.185 0.871
C8 0.067 -0.583 -1.646 -0.117 0.062 0.049 2.327 -2.527 -1.160 0.243
O9 -1.098 -0.314 -1.571 -0.099 0.116 0.027 0.978 0.341 -0.032 0.029
O10 0.509 -1.858 -2.271 -0.154 -0.105 0.020 6.246 6.673 5.224 0.779
H11 -1.689 -2.736 1.312 -0.017 -0.113 0.156 1.184 1.097 -0.146 0.083
H12 -2.596 -1.308 1.050 0.007 -0.117 0.009 0.892 -0.883 0.066 -0.055
H13 -1.180 0.896 2.262 -0.122 0.091 -0.088 -0.833 0.331 2.026 0.023
H14 -1.638 0.751 0.690 -0.057 -0.122 0.015 -5.589 2.298 -5.058 0.019
H15 1.360 0.955 1.340 0.006 0.075 -0.145 0.621 -1.389 1.101 0.130
H16 0.449 2.378 1.555 0.040 0.023 0.152 -0.443 -0.593 -0.828 0.079
H17 1.687 2.125 -0.487 0.074 -0.129 0.111 7.238 6.266 0.084 0.132
H18 -0.124 1.735 -1.047 -0.073 -0.177 -0.022 1.672 1.640 -0.572 0.200
H19 1.781 -0.292 -0.478 -0.170 0.056 0.121 4.372 -4.855 6.108 0.138
H20 1.924 0.573 -2.084 0.060 0.059 0.036 0.357 -1.486 0.482 0.024
H21 -0.129 -2.250 -2.671 -0.022 0.016 -0.104 -6.960 -3.757 -3.799 -0.244

Sum of the work: 6.431 eV. Energy above the relaxed shape: 6.657 eV